Computed reaction enthalpies from bond strengths (gas phase, 298.15 K, bond dissociation enthalpies in kcal/mol, ±0.5 kcal/mol)

Nc1ccsc1CCO + hydrogen chloride, Cl → Nc1cc(Cl)sc1CCO + hydrogen, [H][H]: ΔH 18.7 kcal/mol
  broken: C-H in Nc1ccsc1CCO 117.5, Cl-H in hydrogen chloride, Cl 103.0
  formed: C-Cl in Nc1cc(Cl)sc1CCO 97.7, H-H in hydrogen, [H][H] 104.1